# Bonds broken and formed, calculated (gas phase, 298.15 K, bond dissociation enthalpies in kcal/mol, ±0.5 kcal/mol)

Cc1nc(CCO)ncc1N + hydrogen fluoride, F -> OCF + Cc1ncc(N)c(C)n1: ΔH 7.4 kcal/mol
  broken: C-C in Cc1nc(CCO)ncc1N 78.5, F-H in hydrogen fluoride, F 136.3
  formed: C-F in OCF 116.6, C-H in Cc1ncc(N)c(C)n1 90.8